## Computed conformers (gas phase, atoms numbered as in the SMILES, hydrogens last, machine-learned potential, ±0.004 eV)

### CC(C)C[P@@](C)CO[C@@H](O)[C@@H](CCO)N1CC[C@@H]([P@](C)CN)N1

conformer: shape | energy above the lowest (eV)
1: C1-C2-C4-P5 -173°; C2-C4-P5-C6 74°; C4-P5-C7-O8 -52°; P5-C7-O8-C9 166°; C7-O8-C9-O10 64° | 0.000
2: C1-C2-C4-P5 59°; C2-C4-P5-C6 163°; C4-P5-C7-O8 -52°; P5-C7-O8-C9 152°; C7-O8-C9-O10 -57°; hydrogen bond O14-H···O8 1.84 Å | 0.015
3: C1-C2-C4-P5 -173°; C2-C4-P5-C6 73°; C4-P5-C7-O8 -176°; P5-C7-O8-C9 156°; C7-O8-C9-O10 -63° | 0.066
4: C1-C2-C4-P5 -174°; C2-C4-P5-C6 72°; C4-P5-C7-O8 -175°; P5-C7-O8-C9 -174°; C7-O8-C9-O10 139° | 0.120
5: C1-C2-C4-P5 -67°; C2-C4-P5-C6 172°; C4-P5-C7-O8 -50°; P5-C7-O8-C9 -147°; C7-O8-C9-O10 68° | 0.145

### CC(C)C[P@@](C)CO[C@@H](O)[C@H](CCO)N1CC[C@H]([P@@](C)CN)N1

1: C1-C2-C4-P5 67°; C2-C4-P5-C6 76°; C4-P5-C7-O8 95°; P5-C7-O8-C9 -154°; C7-O8-C9-O10 76°; hydrogen bond O14-H···N22 1.90 Å; hydrogen bond N22-H···O8 2.11 Å | 0.000
2: C1-C2-C4-P5 -173°; C2-C4-P5-C6 74°; C4-P5-C7-O8 -51°; P5-C7-O8-C9 -179°; C7-O8-C9-O10 64° | 0.150

### O=[N+]([O-])Cc1cccc(B(O)O)c1

1: O1-N2-C4-C5 -82°; N2-C4-C5-C6 -94°; C8-C9-B10-O11 168°; C9-B10-O11-H19 -4°; C9-B10-O12-H20 179° | 0.000
2: O1-N2-C4-C5 94°; N2-C4-C5-C6 83°; C8-C9-B10-O11 177°; C9-B10-O11-H19 179°; C9-B10-O12-H20 -1° | 0.006
3: O1-N2-C4-C5 85°; N2-C4-C5-C6 -86°; C8-C9-B10-O11 -179°; C9-B10-O11-H19 -179°; C9-B10-O12-H20 180° | 0.075
4: O1-N2-C4-C5 -94°; N2-C4-C5-C6 91°; C8-C9-B10-O11 32°; C9-B10-O11-H19 5°; C9-B10-O12-H20 6° | 0.122

### CSc1nnno1

conformer: shape; energy above the lowest (eV)
1: C1-S2-C3-N4 0°; 0.000
2: C1-S2-C3-N4 -179°; 0.065

### CC(=O)c1ccc(C)[nH]1

1: C1-C2-C4-C5 0°; 0.000
2: C1-C2-C4-C5 180°; 0.199

### CCCC(O)(O)F

conformer: shape | energy above the lowest (eV)
1: C1-C2-C3-C4 178°; C2-C3-C4-O5 -176°; C3-C4-O5-H15 -66°; C3-C4-O6-H16 -180° | 0.000
2: C1-C2-C3-C4 178°; C2-C3-C4-O5 -178°; C3-C4-O5-H15 180°; C3-C4-O6-H16 65° | 0.005
3: C1-C2-C3-C4 -180°; C2-C3-C4-O5 63°; C3-C4-O5-H15 173°; C3-C4-O6-H16 -166° | 0.010
4: C1-C2-C3-C4 -65°; C2-C3-C4-O5 -48°; C3-C4-O5-H15 -177°; C3-C4-O6-H16 63° | 0.044
5: C1-C2-C3-C4 -67°; C2-C3-C4-O5 74°; C3-C4-O5-H15 -180°; C3-C4-O6-H16 63° | 0.057